# Bond lengths and angles of CC(=O)CC(=O)O/N=C\[C@H]1CO1, calculated (gas phase, atoms numbered as in the SMILES, hydrogens last)

bond: length (Å)
C1-C2: 1.502
C2=O3: 1.208
C2-C4: 1.521
C4-C5: 1.504
C5=O6: 1.194
C5-O7: 1.371
O7-N8: 1.412
N8=C9: 1.275
C9-C10: 1.474
C10-C11: 1.468
C11-O12: 1.422
O12-C10: 1.431
C1-H13: 1.090
C1-H14: 1.085
C1-H15: 1.090
C4-H16: 1.090
C4-H17: 1.088
C9-H18: 1.083
C10-H19: 1.079
C11-H20: 1.081
C11-H21: 1.082

angle: value (degrees)
C1-C2-O3: 123.0
C1-C2-C4: 115.7
O3-C2-C4: 121.3
C2-C4-C5: 112.1
C4-C5-O6: 125.2
C4-C5-O7: 117.2
O6-C5-O7: 117.6
C5-O7-N8: 113.4
O7-N8-C9: 110.0
N8-C9-C10: 127.6
C9-C10-C11: 118.4
C9-C10-O12: 113.7
C11-C10-O12: 58.7
C10-C11-O12: 59.3